# Conformers, computed (gas phase, atoms numbered as in the SMILES, hydrogens last, from a machine-learned potential, ±0.004 eV)

## CN[C@@]12CCC[C@]1([C@@H](O)OCc1c[nH]cn1)O[C@@H](F)N2

conformer	shape	ΔE (eV)
1	C1-N2-C3-C4 61°; C6-C7-C8-O9 64°; C7-C8-O9-H32 59°; C7-C8-O10-C11 101°; C8-O10-C11-C12 170°; hydrogen bond N2-H···O10 2.20 Å; hydrogen bond O9-H···N2 1.97 Å	0.000
2	C1-N2-C3-C4 56°; C6-C7-C8-O9 -63°; C7-C8-O9-H32 -177°; C7-C8-O10-C11 144°; C8-O10-C11-C12 83°; hydrogen bond O9-H···N16 1.95 Å	0.065
3	C1-N2-C3-C4 64°; C6-C7-C8-O9 -175°; C7-C8-O9-H32 178°; C7-C8-O10-C11 154°; C8-O10-C11-C12 86°; hydrogen bond N2-H···O9 2.13 Å; hydrogen bond O9-H···N16 1.89 Å	0.073
4	C1-N2-C3-C4 167°; C6-C7-C8-O9 -53°; C7-C8-O9-H32 -177°; C7-C8-O10-C11 158°; C8-O10-C11-C12 85°; hydrogen bond N2-H···O10 2.25 Å; hydrogen bond O9-H···N16 1.94 Å	0.129
5	C1-N2-C3-C4 64°; C6-C7-C8-O9 64°; C7-C8-O9-H32 65°; C7-C8-O10-C11 82°; C8-O10-C11-C12 -119°; hydrogen bond N2-H···O10 2.23 Å; hydrogen bond O9-H···N2 2.02 Å	0.203

## CN[C@@]12CCC[C@@]1(N)CCN2

conformer	shape	ΔE (eV)
1	C1-N2-C3-C4 78°; C6-C7-N8-H22 -164°	0.000
2	C1-N2-C3-C4 78°; C6-C7-N8-H22 -37°	0.026
3	C1-N2-C3-C4 78°; C6-C7-N8-H22 -50°	0.058
4	C1-N2-C3-C4 72°; C6-C7-N8-H22 -47°	0.170

## CN[C@@]12CCC[C@]1(N)CCN2

conformer	shape	ΔE (eV)
1	C1-N2-C3-C4 64°; C6-C7-N8-H22 59°	0.000
2	C1-N2-C3-C4 63°; C6-C7-N8-H22 64°	0.068
3	C1-N2-C3-C4 65°; C6-C7-N8-H22 -170°	0.119
4	C1-N2-C3-C4 53°; C6-C7-N8-H22 53°	0.154
5	C1-N2-C3-C4 177°; C6-C7-N8-H22 -73°	0.181

## CN[C@@]12CCC[C@@]1(NC(=O)OC)C[C@@H](C)C2

conformer	shape	ΔE (eV)
1	C1-N2-C3-C4 71°; C6-C7-N8-C9 72°; C7-N8-C9-O10 -7°; N8-C9-O11-C12 179°	0.000
2	C1-N2-C3-C4 67°; C6-C7-N8-C9 72°; C7-N8-C9-O10 -4°; N8-C9-O11-C12 180°	0.017
3	C1-N2-C3-C4 74°; C6-C7-N8-C9 72°; C7-N8-C9-O10 177°; N8-C9-O11-C12 -179°	0.075
4	C1-N2-C3-C4 66°; C6-C7-N8-C9 76°; C7-N8-C9-O10 171°; N8-C9-O11-C12 -180°	0.091
5	C1-N2-C3-C4 66°; C6-C7-N8-C9 -19°; C7-N8-C9-O10 -1°; N8-C9-O11-C12 180°	0.104

## CN[C@@]12CCC[C@@]1(NC(=O)OC)C[C@H](C)C2

conformer	shape	ΔE (eV)
1	C1-N2-C3-C4 75°; C6-C7-N8-C9 72°; C7-N8-C9-O10 -5°; N8-C9-O11-C12 179°	0.000
2	C1-N2-C3-C4 76°; C6-C7-N8-C9 76°; C7-N8-C9-O10 171°; N8-C9-O11-C12 -180°	0.073
3	C1-N2-C3-C4 75°; C6-C7-N8-C9 -16°; C7-N8-C9-O10 -5°; N8-C9-O11-C12 -180°	0.122

## CN[C@@]12CCC[C@]1(NC(=O)OC)C[C@H](C)C2

conformer	shape	ΔE (eV)
1	C1-N2-C3-C4 59°; C6-C7-N8-C9 -72°; C7-N8-C9-O10 10°; N8-C9-O11-C12 -179°	0.000
2	C1-N2-C3-C4 69°; C6-C7-N8-C9 -58°; C7-N8-C9-O10 -8°; N8-C9-O11-C12 179°	0.006
3	C1-N2-C3-C4 65°; C6-C7-N8-C9 -70°; C7-N8-C9-O10 3°; N8-C9-O11-C12 -179°	0.009
4	C1-N2-C3-C4 64°; C6-C7-N8-C9 -61°; C7-N8-C9-O10 0°; N8-C9-O11-C12 180°	0.011
5	C1-N2-C3-C4 74°; C6-C7-N8-C9 -71°; C7-N8-C9-O10 12°; N8-C9-O11-C12 -178°	0.075